Computed positions (bohr) and forces (hartree/bohr, ±0.00018), distorted molecules. Atoms in the order of the SMILES, hydrogens last

CC(=O)O[C@@H](CCC(=O)O)Oc1ccccc1

Energy above the relaxed shape: 0.0512 hartree

31
positions, forces
C 4.957 0.463 -4.274 -0.0266 -0.0027 0.0000
C 3.805 1.543 -1.973 0.0169 0.0357 0.0914
O 4.913 2.740 -0.158 -0.0361 -0.0462 -0.0829
O 1.291 0.960 -1.782 0.0240 0.0175 0.0051
C 0.115 1.763 0.554 -0.0662 -0.0385 -0.0227
C -1.790 3.896 0.023 -0.0026 -0.0149 -0.0071
C -3.806 3.105 -1.984 0.0037 -0.0063 0.0171
C -5.573 5.248 -2.655 0.0281 0.0489 0.0413
O -5.509 7.424 -1.661 -0.0100 -0.0712 -0.0360
O -7.126 4.597 -4.529 0.0097 -0.0073 0.0106
O -1.387 -0.403 1.289 0.0109 0.0055 0.0030
C -0.080 -2.431 2.360 -0.0297 0.0269 -0.0181
C -1.629 -4.566 2.871 -0.0471 0.0642 -0.0344
C -0.678 -6.632 3.803 0.0501 -0.0661 0.0410
C 2.004 -6.782 4.430 -0.0353 0.0088 -0.0015
C 3.411 -4.682 4.019 0.0165 0.0420 -0.0318
C 2.419 -2.345 2.828 0.0025 -0.0807 0.0374
H 4.957 -1.573 -4.227 0.0043 -0.0068 0.0074
H 3.758 0.898 -5.847 -0.0080 0.0056 -0.0100
H 6.730 1.237 -4.601 0.0332 0.0094 -0.0025
H 1.429 2.096 1.974 0.0245 0.0148 0.0176
H -0.622 5.449 -0.645 -0.0064 0.0065 -0.0008
H -2.829 4.447 1.731 0.0107 -0.0010 -0.0014
H -4.937 1.401 -1.315 0.0150 0.0231 -0.0096
H -2.845 2.596 -3.729 -0.0020 -0.0049 -0.0016
H -8.105 6.072 -4.652 -0.0238 0.0222 -0.0132
H -3.703 -4.413 2.448 0.0253 0.0005 0.0033
H -1.907 -8.221 4.219 0.0036 0.0003 -0.0011
H 2.797 -8.382 5.392 0.0004 -0.0064 -0.0029
H 5.461 -4.681 4.201 -0.0049 -0.0035 0.0094
H 3.621 -0.830 2.534 0.0195 0.0246 -0.0070

Bond to hydrogen, length, relaxed length, force on H away from its neighbour:
C1–H18 2.037 2.057 0.0070
C1–H19 2.025 2.053 0.0137
C1–H20 1.962 2.047 0.0341
C5–H21 1.963 2.055 0.0316
C6–H22 2.055 2.059 0.0015
C6–H23 2.074 2.059 -0.0068
C7–H24 2.152 2.059 -0.0292
C7–H25 2.056 2.060 0.0016
O10–H26 1.775 1.826 0.0325
C13–H27 2.122 2.041 -0.0253
C14–H28 2.051 2.040 -0.0026
C15–H29 2.028 2.040 0.0038
C16–H30 2.058 2.041 -0.0041
C17–H31 1.956 2.039 0.0321

CC(C)CC[C@@H](N)Cl

Energy above the relaxed shape: 0.2721 hartree

22
positions, forces
C -1.719 -3.157 -2.676 0.1770 0.0296 0.0683
C -0.270 -2.718 0.216 -0.1930 -0.0148 0.0017
C -1.880 -4.722 2.333 -0.0745 0.1401 -0.1164
C -0.438 -0.080 1.264 0.0515 -0.0083 -0.0278
C 1.436 1.404 -0.524 -0.2865 0.0874 0.0125
C 1.668 3.940 0.461 0.0098 0.1432 0.0802
N 3.146 5.819 -0.844 0.0621 0.0201 0.0068
Cl -1.402 5.882 0.720 -0.0199 -0.0185 0.0032
H -3.167 -2.173 -2.370 -0.1338 0.0597 0.0131
H -1.436 -4.999 -2.786 -0.0105 -0.0809 -0.0217
H -0.340 -2.046 -3.640 0.0016 -0.0009 -0.0295
H 1.360 -3.398 0.581 0.1240 -0.0455 -0.0004
H -1.004 -4.183 3.816 0.0459 0.0218 0.1147
H -1.760 -6.393 1.703 0.0226 -0.1316 -0.0384
H -3.957 -4.247 2.098 0.0251 0.0025 0.0162
H -2.300 0.869 0.997 0.0151 -0.0100 0.0189
H 0.579 -0.245 3.181 -0.0300 0.0162 -0.0204
H 0.578 1.718 -2.492 0.0067 -0.0113 0.0254
H 3.028 1.074 -0.792 0.2616 -0.0904 -0.0344
H 2.210 4.291 2.594 -0.0079 -0.0270 -0.0414
H 3.722 7.856 -0.722 -0.0302 -0.0680 0.0355
H 2.754 5.862 -2.594 -0.0167 -0.0135 -0.0662

Bond to hydrogen, length, relaxed length, force on H away from its neighbour:
C1–H9 1.777 2.062 0.1443
C1–H10 1.867 2.059 0.0795
C1–H11 2.016 2.058 0.0147
C2–H12 1.803 2.069 0.1291
C3–H13 1.805 2.060 0.1230
C3–H14 1.790 2.059 0.1379
C3–H15 2.144 2.062 -0.0255
C4–H16 2.107 2.064 -0.0202
C4–H17 2.176 2.068 -0.0332
C5–H18 2.170 2.063 -0.0273
C5–H19 1.648 2.067 0.2764
C6–H20 2.229 2.053 -0.0458
N7–H21 2.120 1.908 -0.0715
N7–H22 1.794 1.911 0.0679

CO[C@@H]1CC[C@@H]1S

Energy above the relaxed shape: 0.1069 hartree

17
positions, forces
C -0.831 3.285 2.419 -0.0918 0.1089 0.0567
O 0.570 1.859 1.078 0.1042 -0.0451 -0.0166
C -0.366 0.521 -0.912 -0.1329 0.1014 0.0664
C -1.717 -1.802 0.147 -0.0345 0.0094 -0.1698
C 0.571 -3.174 -0.416 0.0447 -0.0105 -0.0097
C 1.367 -0.913 -2.114 0.0973 -0.0960 -0.0258
S 4.636 -0.193 -2.322 0.0026 -0.0157 -0.0892
H -1.593 5.038 1.183 0.0057 -0.0338 0.0221
H 0.330 4.356 3.923 -0.0176 -0.0256 -0.0185
H -2.665 2.369 3.369 0.0381 0.0142 -0.0174
H -1.566 1.845 -1.961 0.0010 0.0005 -0.0087
H -2.475 -1.942 1.755 -0.0560 0.0021 0.1313
H -3.331 -2.239 -1.350 0.0301 0.0019 0.0300
H 1.722 -3.516 1.185 0.0159 0.0044 0.0162
H 0.491 -4.854 -1.402 -0.0060 -0.0391 -0.0195
H 0.728 -1.417 -3.894 -0.0099 -0.0051 -0.0392
H 4.633 0.428 -0.128 0.0092 0.0280 0.0918

Bond to hydrogen, length, relaxed length, force on H away from its neighbour:
C1–H8 2.276 2.067 -0.0399
C1–H9 2.181 2.053 -0.0347
C1–H10 2.259 2.065 -0.0440
C3–H11 2.072 2.068 0.0041
C4–H12 1.783 2.056 0.1420
C4–H13 2.244 2.056 -0.0420
C5–H14 2.001 2.054 0.0214
C5–H15 1.950 2.053 0.0438
C6–H16 1.957 2.058 0.0402
S7–H17 2.280 2.529 0.0959

[SiH3]C=C=CCCc1ccccc1

Energy above the relaxed shape: 0.2859 hartree

26
positions, forces
Si 3.599 1.983 -4.160 -0.0990 -0.0282 0.0596
C 4.122 3.624 -1.084 0.0016 0.0010 0.0494
C 3.434 2.564 1.257 0.0517 0.0823 -0.1589
C 2.437 1.689 3.207 0.0140 -0.0100 0.0180
C -0.062 2.233 3.995 0.0042 -0.0141 0.1132
C -1.511 -0.119 4.140 -0.1143 -0.0364 -0.0391
C -1.937 -1.328 1.316 -0.0074 0.0214 0.0590
C -3.346 -0.261 -0.708 0.0565 0.2513 0.6300
C -3.642 -0.653 -2.693 -0.0666 -0.1838 -0.5383
C -2.550 -3.256 -3.318 -0.0337 0.0473 -0.0604
C -1.272 -4.597 -1.641 0.0004 0.0046 0.0211
C -1.060 -3.597 0.844 0.0189 -0.0264 -0.0325
H 1.551 3.190 -5.713 0.0087 0.0010 0.0041
H 2.550 -0.765 -3.543 0.0109 0.0275 -0.0060
H 5.660 1.679 -5.473 0.0768 -0.0055 -0.0487
H 5.162 5.569 -1.350 -0.0213 -0.0380 0.0200
H 3.692 0.545 4.163 0.0159 -0.0306 0.0337
H 0.077 3.005 6.061 -0.0044 -0.0078 -0.0328
H -0.896 3.593 2.960 -0.0302 0.0435 -0.0391
H -3.632 0.092 4.985 0.0414 0.0125 -0.0256
H -1.113 -1.631 5.444 0.0301 -0.0041 -0.0009
H -4.191 2.030 0.395 0.0160 -0.0585 -0.0369
H -4.805 0.419 -3.950 0.0017 -0.0024 -0.0135
H -2.852 -3.738 -5.282 0.0062 -0.0104 0.0008
H -0.268 -6.274 -2.036 0.0022 -0.0179 -0.0096
H 0.122 -4.603 2.021 0.0196 -0.0184 0.0334

Bond to hydrogen, length, relaxed length, force on H away from its neighbour:
Si1–H13 2.840 2.794 -0.0081
Si1–H14 3.005 2.781 -0.0302
Si1–H15 2.463 2.793 0.0909
C2–H16 2.222 2.053 -0.0456
C4–H17 1.949 2.051 0.0447
C5–H18 2.210 2.064 -0.0337
C5–H19 1.902 2.061 0.0656
C6–H20 2.293 2.063 -0.0466
C6–H21 2.036 2.065 0.0084
C8–H22 2.679 2.046 -0.0703
C9–H23 2.020 2.043 0.0061
C10–H24 2.045 2.042 0.0008
C11–H25 1.994 2.043 0.0181
C12–H26 1.948 2.046 0.0416